Bond dissociation enthalpy by substituent (computed, isolated molecules, 298.15 K, ±2 kJ/mol)

substituent: molecule, product, bond dissociation enthalpy (kJ/mol)
- acetoxy: CC(=O)OCNC(=O)NCC(C)(C)C, CC(=O)OC[N]C(=O)NCC(C)(C)C + [H], 441
- carbamoyl: CC(C)(C)CNC(=O)NCC(N)=O, CC(C)(C)CNC(=O)[N]CC(N)=O + [H], 426
- formyl: CC(C)(C)CNC(=O)NCC=O, CC(C)(C)CNC(=O)[N]CC=O + [H], 432
- isopropyl: CC(C)CNC(=O)NCC(C)(C)C, CC(C)C[N]C(=O)NCC(C)(C)C + [H], 423
- amino: CC(C)(C)CNC(=O)NCN, CC(C)(C)CNC(=O)[N]CN + [H], 428

- hydroxy: COC(CO)(OC)C1CC1, [CH2]OC(CO)(OC)C1CC1 + [H], 407
- H: COC(C)(OC)C1CC1, [CH2]OC(C)(OC)C1CC1 + [H], 402
- 4-fluorophenyl: COC(Cc1ccc(F)cc1)(OC)C1CC1, [CH2]OC(Cc1ccc(F)cc1)(OC)C1CC1 + [H], 402
- chloro: COC(CCl)(OC)C1CC1, [CH2]OC(CCl)(OC)C1CC1 + [H], 407
- vinyl: C=CCC(OC)(OC)C1CC1, [CH2]OC(CC=C)(OC)C1CC1 + [H], 404

- benzyl: CC(=O)c1nc(Cc2ccccc2)co1, CC(=O)c1nc(Cc2ccccc2)[c]o1 + [H], 508
- phenyl: CC(=O)c1nc(-c2ccccc2)co1, CC(=O)c1nc(-c2ccccc2)[c]o1 + [H], 506
- trifluoromethyl: CC(=O)c1nc(C(F)(F)F)co1, CC(=O)c1nc(C(F)(F)F)[c]o1 + [H], 514
- amino: CC(=O)c1nc(N)co1, CC(=O)c1nc(N)[c]o1 + [H], 511
- aminomethyl: CC(=O)c1nc(CN)co1, CC(=O)c1nc(CN)[c]o1 + [H], 508